Enthalpies of isomers (computed, gas phase, 298.15 K, ±0.01 eV)

C8H13NO2

isomer: ΔH relative to the lowest isomer listed (eV)
C=C[C@H]1CCC[C@@H](ON=O)C1: 0.000
C=C[C@H]1CCC[C@H](ON=O)C1: 0.010

C18H21NO4S

O=Cc1coc(C#COCC(=O)N[C@H]2CSC[C@H]3CCCC[C@@H]32)c1: 0.000
O=Cc1coc(C#COCC(=O)N[C@H]2CSC[C@H]3CCCC[C@H]32)c1: 0.057
O=Cc1coc(C#COCC(=O)N[C@H]2CSC[C@@H]3CCCC[C@@H]32)c1: 0.099
O=Cc1coc(C#COCC(=O)N[C@H]2CSC[C@@H]3CCCC[C@H]32)c1: 0.181

C13H23NO4

CC(=O)N[C@H]1CC[C@H](O)C[C@@H]([C@@H](C)CC(=O)O)C1: 0.000
CC(=O)N[C@H]1CC[C@@H](O)C[C@H]([C@H](C)CC(=O)O)C1: 0.089
CC(=O)N[C@H]1CC[C@H](O)C[C@H]([C@H](C)CC(=O)O)C1: 0.107
CC(=O)N[C@H]1CC[C@H](O)C[C@@H]([C@H](C)CC(=O)O)C1: 0.198

C10H21N2O4PS2

CC(=O)NC[P@](C)[C@H]1CCS[C@]1(CCO)S(N)(=O)=O: 0.000
CC(=O)NC[P@](C)[C@@H]1CCS[C@]1(CCO)S(N)(=O)=O: 0.118
CC(=O)NC[P@](C)[C@@H]1CCS[C@@]1(CCO)S(N)(=O)=O: 0.200

C7H9FO

C=C(/C=C/C(C)=O)CF: 0.000
C=C(/C=C\C(C)=O)CF: 0.212

C6H6BrFS

C#C[C@]1(F)CC[C@H](Br)S1: 0.000
C#C[C@]1(F)CC[C@@H](Br)S1: 0.067

C9H9FN2O

NCC(=O)/N=C/c1ccc(F)cc1: 0.000
NCC(=O)/N=C\c1ccc(F)cc1: 0.148

C7H13NS2

C1CS[C@H]2SCNC[C@@H]2C1: 0.000
C1CS[C@H]2SCNC[C@H]2C1: 0.166